Computed bond dissociation enthalpies (gas phase, 298.15 K, some bonds left out, from a machine-learned potential, ±0.5 kcal/mol)

Nc1ncc(C(F)(F)F)cn1

bond: radicals formed | bond dissociation enthalpy (kcal/mol)
C-F: Nc1ncc([C](F)F)cn1 + [F] (fluorine atom) | 120.5
C-N: [NH2] (amino radical) + FC(F)(F)c1cn[c]nc1 | 113.8
C-C: Nc1nc[c]cn1 + F[C](F)F | 112.7
C-H: Nc1n[c]c(C(F)(F)F)cn1 + [H] (hydrogen atom) | 107.2
N-H: [NH]c1ncc(C(F)(F)F)cn1 + [H] (hydrogen atom) | 106.8

OC1OC1Cl

C-O: [OH] (hydroxyl radical) + ClC1[CH]O1 | 107.1
C-H: O[C]1OC1Cl + [H] (hydrogen atom) | 105.6
C-H: OC1O[C]1Cl + [H] (hydrogen atom) | 101.8
C-Cl: OC1[CH]O1 + [Cl] (chlorine atom) | 88.6

CC=CSC

C-H: C[C]=CSC + [H] (hydrogen atom) | 107.5
C-H: CC=[C]SC + [H] (hydrogen atom) | 103.0
C-C: [CH3] (methyl radical) + [CH]=CSC | 101.7
C-H: [CH2]SC=CC + [H] (hydrogen atom) | 93.5
C-S: [CH]=CC + C[S] | 84.9
C-H: [CH2]C=CSC + [H] (hydrogen atom) | 84.0
C-S: CC=C[S] + [CH3] (methyl radical) | 65.7

Nc1ccc2cc(O)oc2c1

C-H: Nc1ccc2[c]c(O)oc2c1 + [H] (hydrogen atom) | 121.7
C-O: Nc1ccc2c[c]oc2c1 + [OH] (hydroxyl radical) | 118.9
C-H: Nc1[c]c2oc(O)cc2cc1 + [H] (hydrogen atom) | 115.7
C-H: Nc1[c]cc2cc(O)oc2c1 + [H] (hydrogen atom) | 113.6
C-H: Nc1c[c]c2cc(O)oc2c1 + [H] (hydrogen atom) | 113.4
C-N: [NH2] (amino radical) + Oc1cc2cc[c]cc2o1 | 103.2
N-H: [NH]c1ccc2cc(O)oc2c1 + [H] (hydrogen atom) | 87.1
O-H: Nc1ccc2cc([O])oc2c1 + [H] (hydrogen atom) | 63.8

CC(=O)OOCc1ccc(N)cc1

C-H: CC(=O)OOCc1c[c]c(N)cc1 + [H] (hydrogen atom) | 113.3
C-H: CC(=O)OOCc1[c]cc(N)cc1 + [H] (hydrogen atom) | 112.8
C-N: CC(=O)OOCc1cc[c]cc1 + [NH2] (amino radical) | 104.6
C-H: [CH2]C(=O)OOCc1ccc(N)cc1 + [H] (hydrogen atom) | 99.0
N-H: CC(=O)OOCc1ccc([NH])cc1 + [H] (hydrogen atom) | 91.1
C-O: C[C]=O (acetyl radical) + Nc1ccc(CO[O])cc1 | 78.1
C-O: CC(=O)O[O] + [CH2]c1ccc(N)cc1 | 63.5
O-O: CC([O])=O + Nc1ccc(C[O])cc1 | 37.2

FC(F)n1ncc2ccccc21

C-F: [F] (fluorine atom) + F[CH]n1ncc2ccccc21 | 118.6
C-H: FC(F)n1n[c]c2ccccc21 + [H] (hydrogen atom) | 117.3
C-H: FC(F)n1ncc2ccc[c]c21 + [H] (hydrogen atom) | 115.2
C-H: FC(F)n1ncc2[c]cccc21 + [H] (hydrogen atom) | 113.7
C-H: FC(F)n1ncc2c[c]ccc21 + [H] (hydrogen atom) | 113.5
C-H: FC(F)n1ncc2cc[c]cc21 + [H] (hydrogen atom) | 113.1
C-H: F[C](F)n1ncc2ccccc21 + [H] (hydrogen atom) | 107.0
C-N: F[CH]F + C1=N[N]c2ccccc21 | 91.9

CC(=O)ON1CCOC(N)C1

N-H: CC(=O)ON1CCOC([NH])C1 + [H] (hydrogen atom) | 103.2
C-H: [CH2]C(=O)ON1CCOC(N)C1 + [H] (hydrogen atom) | 98.4
C-H: CC(=O)ON1C[CH]OC(N)C1 + [H] (hydrogen atom) | 97.4
C-H: CC(=O)ON1[CH]COC(N)C1 + [H] (hydrogen atom) | 96.5
C-H: CC(=O)ON1CCO[C](N)C1 + [H] (hydrogen atom) | 96.3
C-H: CC(=O)ON1[CH]C(N)OCC1 + [H] (hydrogen atom) | 96.1
C-C: [CH3] (methyl radical) + NC1CN(O[C]=O)CCO1 | 92.0
C-N: CC(=O)ON1C[CH]OCC1 + [NH2] (amino radical) | 91.0
C-O: C[C]=O (acetyl radical) + NC1CN([O])CCO1 | 67.0
N-O: CC([O])=O + NC1C[N]CCO1 | 54.3